Conformers (calculated, isolated molecules, atoms numbered as in the SMILES, hydrogens last, ±0.1 kcal/mol)

**O=C(O)[C@@H](O)Nc1cccs1**

| conformer | shape | energy above the lowest (kcal/mol) |
| --- | --- | --- |
| 1 | O1-C2-O3-H12 174°; O1-C2-C4-O5 -158°; C2-C4-O5-H14 91°; C2-C4-N6-C7 156°; C4-N6-C7-C8 22°; hydrogen bond O3-H···O5 1.99 Å | 0.00 |
| 2 | O1-C2-O3-H12 174°; O1-C2-C4-O5 -158°; C2-C4-O5-H14 90°; C2-C4-N6-C7 152°; C4-N6-C7-C8 -142°; hydrogen bond O3-H···O5 2.00 Å | 0.40 |
| 3 | O1-C2-O3-H12 -171°; O1-C2-C4-O5 12°; C2-C4-O5-H14 -4°; C2-C4-N6-C7 -67°; C4-N6-C7-C8 -56°; hydrogen bond O5-H···O1 2.04 Å | 0.84 |
| 4 | O1-C2-O3-H12 0°; O1-C2-C4-O5 -134°; C2-C4-O5-H14 81°; C2-C4-N6-C7 155°; C4-N6-C7-C8 25° | 1.14 |
| 5 | O1-C2-O3-H12 0°; O1-C2-C4-O5 -134°; C2-C4-O5-H14 80°; C2-C4-N6-C7 152°; C4-N6-C7-C8 -144°; hydrogen bond N6-H···O1 2.15 Å | 1.64 |

**CC(=O)Nc1ccc2ncncc2n1**

| conformer | shape | energy above the lowest (kcal/mol) |
| --- | --- | --- |
| 1 | C1-C2-N4-C5 178°; C2-N4-C5-C6 0° | 0.00 |
| 2 | C1-C2-N4-C5 1°; C2-N4-C5-C6 179° | 3.09 |
| 3 | C1-C2-N4-C5 1°; C2-N4-C5-C6 -1° | 5.30 |
| 4 | C1-C2-N4-C5 178°; C2-N4-C5-C6 169° | 7.77 |

**CC(=O)NC[C@@H](N)C(=O)NCOC(C)=O**

| conformer | shape | energy above the lowest (kcal/mol) |
| --- | --- | --- |
| 1 | C1-C2-N4-C5 172°; C2-N4-C5-C6 -84°; N4-C5-C6-N7 166°; C5-C6-N7-H23 46°; C5-C6-C8-O9 25°; hydrogen bond N4-H···O9 2.29 Å | 0.00 |
| 2 | C1-C2-N4-C5 175°; C2-N4-C5-C6 -83°; N4-C5-C6-N7 167°; C5-C6-N7-H23 46°; C5-C6-C8-O9 26°; hydrogen bond N4-H···O9 2.28 Å | 0.05 |
| 3 | C1-C2-N4-C5 172°; C2-N4-C5-C6 -85°; N4-C5-C6-N7 165°; C5-C6-N7-H23 47°; C5-C6-C8-O9 28°; hydrogen bond N4-H···O9 2.27 Å | 0.18 |
| 4 | C1-C2-N4-C5 -164°; C2-N4-C5-C6 88°; N4-C5-C6-N7 -173°; C5-C6-N7-H23 -46°; C5-C6-C8-O9 84° | 0.35 |
| 5 | C1-C2-N4-C5 169°; C2-N4-C5-C6 -90°; N4-C5-C6-N7 51°; C5-C6-N7-H23 163°; C5-C6-C8-O9 -106° | 3.12 |

**C[C@@H]1C[C@H](C)C(=O)O1**

| conformer | shape | energy above the lowest (kcal/mol) |
| --- | --- | --- |
| 1 | differs in other angles | 0.00 |
| 2 | differs in other angles | 2.03 |

**C[C@@](O)(CC(=O)O)[C@@H]1CNC[C@@H]1N**

| conformer | shape | energy above the lowest (kcal/mol) |
| --- | --- | --- |
| 1 | C1-C2-O3-H17 -69°; C1-C2-C4-C5 -57°; C2-C4-C5-O6 138°; C4-C5-O7-H20 6°; C1-C2-C8-C9 179°; hydrogen bond O3-H···N13 1.86 Å; hydrogen bond O7-H···O3 1.76 Å | 0.00 |
| 2 | C1-C2-O3-H17 -71°; C1-C2-C4-C5 59°; C2-C4-C5-O6 75°; C4-C5-O7-H20 179°; C1-C2-C8-C9 -180°; hydrogen bond O3-H···N13 1.91 Å | 1.36 |
| 3 | C1-C2-O3-H17 -70°; C1-C2-C4-C5 61°; C2-C4-C5-O6 7°; C4-C5-O7-H20 -179°; C1-C2-C8-C9 180°; hydrogen bond O3-H···N13 1.91 Å | 1.39 |
| 4 | C1-C2-O3-H17 -172°; C1-C2-C4-C5 -57°; C2-C4-C5-O6 142°; C4-C5-O7-H20 7°; C1-C2-C8-C9 -79°; hydrogen bond O3-H···N13 1.87 Å; hydrogen bond O7-H···O3 1.75 Å | 3.21 |
| 5 | C1-C2-O3-H17 -84°; C1-C2-C4-C5 62°; C2-C4-C5-O6 1°; C4-C5-O7-H20 -180°; C1-C2-C8-C9 177°; hydrogen bond O3-H···N13 1.92 Å | 3.75 |

**C[C@@](O)(CC(=O)O)[C@@H]1CNC[C@H]1N**

| conformer | shape | energy above the lowest (kcal/mol) |
| --- | --- | --- |
| 1 | C1-C2-O3-H17 134°; C1-C2-C4-C5 -168°; C2-C4-C5-O6 76°; C4-C5-O7-H20 21°; C1-C2-C8-C9 -75°; hydrogen bond O3-H···O6 2.07 Å; hydrogen bond O7-H···N10 1.80 Å | 0.00 |
| 2 | C1-C2-O3-H17 -150°; C1-C2-C4-C5 -56°; C2-C4-C5-O6 136°; C4-C5-O7-H20 8°; C1-C2-C8-C9 -180°; hydrogen bond O3-H···N10 1.88 Å; hydrogen bond O7-H···O3 1.77 Å | 0.74 |
| 3 | C1-C2-O3-H17 68°; C1-C2-C4-C5 -61°; C2-C4-C5-O6 -30°; C4-C5-O7-H20 178°; C1-C2-C8-C9 -175°; hydrogen bond O3-H···O6 2.02 Å | 0.79 |
| 4 | C1-C2-O3-H17 66°; C1-C2-C4-C5 -61°; C2-C4-C5-O6 -25°; C4-C5-O7-H20 177°; C1-C2-C8-C9 58°; hydrogen bond O3-H···O6 2.02 Å | 1.64 |
| 5 | C1-C2-O3-H17 -115°; C1-C2-C4-C5 -175°; C2-C4-C5-O6 -124°; C4-C5-O7-H20 -12°; C1-C2-C8-C9 -79°; hydrogen bond O3-H···N13 1.91 Å; hydrogen bond O7-H···O3 1.83 Å | 2.15 |